# Geometry and vibrations (calculated, gas phase, Å, at the energy minimum)

## C[C@@H](CCO)OC(=O)CP(C)C, C8H17O3P

29
C8H17O3P
H -3.2821 -1.6566 2.3844
C -2.8537 -2.3193 1.6308
H 2.7729 0.9676 -2.2491
H 0.6421 0.4638 -3.3265
C 3.5681 0.4118 0.2955
C -0.7928 -0.4565 1.6180
H -0.1890 -1.1806 2.1615
C 2.0236 0.4002 -1.6937
H -1.4297 0.1025 2.3028
H -2.2404 -3.0735 2.1217
H 0.0761 2.2504 -1.2540
O 0.3178 2.0843 -2.1728
H -0.1105 0.0903 -1.7851
O -0.2480 1.6280 0.5818
H -3.6626 -2.8308 1.1102
H -2.5351 0.6886 -0.6264
H 4.3163 0.9709 -0.2641
C 0.6501 0.7141 -2.2669
H -3.8301 -0.5104 -0.6452
C -3.0355 -0.0785 -0.0373
H -3.4735 0.3867 0.8469
P -1.8444 -1.4004 0.4040
H 2.2374 -0.6631 -1.8315
C 2.1891 0.7441 -0.2250
H 3.7715 -0.6519 0.1794
C 0.0884 0.5023 0.8833
H 1.9559 1.7932 -0.0547
O 1.2610 -0.0484 0.5635
H 3.6572 0.6712 1.3486

Frequencies (harmonic, cm-1): 29, 40, 54, 106, 129, 146, 183, 188, 202, 208, 219, 243, 244, 270, 281, 319, 420, 424, 470, 554, 576, 606, 677, 705, 730, 786, 800, 820, 842, 869, 877, 909, 953, 971, 976, 995, 1011, 1104, 1111, 1136, 1158, 1169, 1205, 1228, 1283, 1318, 1321, 1336, 1350, 1388, 1408, 1417, 1424, 1443, 1457, 1464, 1469, 1469, 1476, 1480, 1497, 1507, 1519, 1752, 3011, 3025, 3028, 3034, 3047, 3063, 3085, 3097, 3104, 3115, 3116, 3129, 3132, 3132, 3133, 3137, 3749
Zero-point energy: 6.749 eV
Entropy at 298.15 K (vibrations below 60 cm^-1 counted as 60): 508.8 J/(mol K)
Rotational constants (GHz): 1.251, 0.477, 0.411

## N=C(Cc1ccco1)OCF, C7H8FNO2

19
C7H8FNO2
H -0.6729 1.3608 0.1748
O 1.2569 0.2987 -1.5753
H 1.7881 1.4050 -3.2402
H 1.1787 -1.5060 0.3240
H -0.5277 -1.8716 0.1720
C 0.2028 -1.0644 0.1211
O 0.1364 -0.6530 2.4252
C -0.1082 -0.0844 1.2277
C 0.1748 -0.4551 -1.2283
C -0.1895 0.3690 -3.2736
H -0.6300 0.6035 -4.2256
C -0.7408 -0.4433 -2.2297
H 0.4864 1.0672 3.4993
F 0.1937 -0.5661 4.6215
C 1.0155 0.7881 -2.8211
H -1.1912 0.4273 3.5705
H -1.6895 -0.9506 -2.2239
C -0.1341 0.1753 3.5331
N -0.5494 1.0994 1.1483

Frequencies (harmonic, cm-1): 29, 47, 79, 91, 159, 187, 303, 322, 342, 485, 547, 611, 634, 682, 753, 786, 832, 871, 882, 900, 924, 944, 970, 1032, 1057, 1106, 1132, 1153, 1170, 1176, 1200, 1244, 1270, 1291, 1319, 1410, 1428, 1460, 1462, 1544, 1550, 1650, 1716, 3066, 3082, 3114, 3152, 3258, 3269, 3295, 3509
Zero-point energy: 3.998 eV
Entropy at 298.15 K (vibrations below 60 cm^-1 counted as 60): 423.1 J/(mol K)
Rotational constants (GHz): 4.154, 0.448, 0.444

## C=CC[C@@H]1C=CCC[C@@H]1CC(C)=O, C12H18O

31
C12H18O
C 1.8289 0.4979 -1.5154
C 1.9212 0.7051 0.9752
C 1.6566 0.0551 2.2965
H 1.4415 1.6851 0.9363
H 0.5733 1.6133 3.2129
C -0.1978 -0.3679 -2.6833
H -1.0458 0.3195 -2.7560
C 1.4730 -0.1612 -0.2084
H 2.0387 -1.0995 -0.1386
C 1.0808 0.4132 -2.6177
H -4.0130 -0.6671 0.8859
H 0.8268 0.0948 4.2350
C -0.9141 0.6878 0.0398
H 0.3095 -2.1343 -1.5644
H 2.0523 -0.9484 2.4240
H -0.7259 1.0994 1.0331
C -0.0147 -0.5418 -0.1706
H -2.4525 -1.5079 1.0248
C -2.9459 -0.5353 1.0339
H 2.9960 0.8793 0.8687
H -0.1652 -1.2199 0.6734
O -3.0674 0.7227 -0.9809
H -0.6979 1.4543 -0.7032
C -2.3797 0.3366 -0.0590
H -2.7518 -0.0887 2.0094
H 2.7499 1.0705 -1.5392
H -1.3786 -1.6696 -1.4327
H -0.2157 -0.9637 -3.5977
H 1.3983 0.9337 -3.5133
C -0.3606 -1.2765 -1.4681
C 0.9801 0.6134 3.2995

Frequencies (harmonic, cm-1): 29, 49, 77, 89, 110, 127, 151, 184, 204, 237, 326, 370, 380, 405, 425, 469, 515, 546, 578, 601, 635, 693, 770, 786, 823, 867, 888, 931, 935, 937, 948, 961, 987, 998, 1023, 1029, 1042, 1072, 1085, 1109, 1124, 1146, 1172, 1198, 1229, 1251, 1258, 1263, 1278, 1306, 1323, 1340, 1359, 1367, 1373, 1387, 1396, 1401, 1434, 1459, 1471, 1477, 1486, 1491, 1500, 1503, 1692, 1699, 1766, 2979, 3023, 3027, 3028, 3040, 3044, 3054, 3066, 3075, 3078, 3112, 3118, 3132, 3141, 3141, 3163, 3168, 3232
Zero-point energy: 7.449 eV
Entropy at 298.15 K (vibrations below 60 cm^-1 counted as 60): 486.0 J/(mol K)
Rotational constants (GHz): 0.881, 0.729, 0.457